## Geometry (calculated, gas phase, Å, at the energy minimum)

### CN(CCO)[C@H]1CC[C@@](O)([N+](=O)[O-])[C@@H]1N, C8H17N3O4

32
C8H17N3O4
C -1.246 -1.403 -1.457
H 1.774 2.218 2.769
N -2.203 0.484 -0.190
O -3.216 -2.696 -1.211
C 0.170 -1.806 -1.885
H 0.254 -1.572 -2.943
H 1.439 -1.492 -0.154
H -2.549 -0.197 -2.062
C 1.082 1.374 2.841
H 1.282 2.615 -0.937
H 0.041 0.868 -1.485
O -0.248 1.830 2.974
C 0.236 0.244 -0.607
N -2.036 -2.619 -0.932
H 2.257 0.141 1.516
C 1.114 -0.938 -1.036
H 2.625 1.574 -0.419
H -1.869 1.408 0.052
O -1.426 -3.385 -0.198
C 1.214 0.464 1.631
H -0.964 -1.035 0.646
H -0.522 2.049 2.076
N 0.717 1.142 0.434
H 0.349 -2.867 -1.742
H 0.607 -0.422 1.810
C -1.086 -0.436 -0.260
C 1.705 2.076 -0.091
H 1.330 0.819 3.744
O -1.930 -0.818 -2.483
H 2.002 -0.632 -1.587
H 1.971 2.804 0.673
H -2.876 0.209 0.512

Rotational constants (GHz): 1.041, 0.364, 0.339

### Nc1ccc([C@H]2O[C@H]2[C@H]2CO2)cc1, C10H11NO2

24
C10H11NO2
H 0.998 3.020 0.552
H 1.587 3.261 -2.983
C 0.858 -0.326 -0.002
C -2.977 -1.785 1.002
C -1.701 -1.226 1.446
H -0.665 -3.129 1.509
C 0.740 -1.627 0.707
H -3.014 -2.809 0.652
H 0.807 0.876 1.765
C 0.874 0.884 0.686
C 1.079 0.895 -2.080
C 1.090 2.108 -1.389
C 0.987 2.087 0.003
H 1.381 -2.416 0.326
N 1.146 3.320 -2.081
C -0.482 -2.065 1.403
H 0.974 -1.235 -1.944
H 1.515 4.086 -1.544
H -3.738 -1.120 0.614
O 0.656 -1.592 2.131
H 1.158 0.893 -3.160
C 0.970 -0.304 -1.391
O -2.693 -1.636 2.393
H -1.551 -0.156 1.387

Rotational constants (GHz): 1.673, 0.423, 0.399

### Nc1ccc([C@H]2O[C@@H]2[C@H]2CO2)cc1, C10H11NO2

24
C10H11NO2
C 0.377 -1.651 -2.337
H -1.561 -0.240 3.554
H -0.677 -2.376 -0.624
C 1.233 0.410 -0.690
N 1.589 -0.682 -4.202
C -2.145 1.881 3.521
H 2.303 1.130 -2.401
O 0.685 0.273 2.148
C 0.387 -0.569 -0.173
C 1.221 -0.668 -2.855
H 1.571 -1.594 -4.626
H 2.455 -0.207 -4.397
C -0.028 -1.601 -1.011
C -0.635 0.708 1.822
H -0.688 1.594 1.196
C -0.084 -0.516 1.230
O -2.927 1.096 2.616
H 1.585 1.201 -0.042
C 1.645 0.364 -2.013
H -1.816 2.835 3.128
H 0.039 -2.457 -2.976
H -2.493 1.878 4.546
H -0.426 -1.460 1.645
C -1.609 0.653 2.940

Rotational constants (GHz): 2.450, 0.333, 0.325

### Nc1ccc([C@H]2O[C@@H]2[C@@H]2CO2)cc1, C10H11NO2

24
C10H11NO2
H -1.924 0.753 0.019
N 4.202 1.630 0.853
C 2.887 1.280 0.538
H -4.775 -2.615 -0.777
H 3.448 -0.187 -0.926
C 2.624 0.281 -0.402
C 1.322 -0.112 -0.669
H -3.705 -1.677 -1.957
H -2.982 -2.403 0.979
H 4.863 1.460 0.113
O -1.409 -0.627 -1.494
H -0.760 -2.107 -0.124
C 0.249 0.481 -0.006
C 0.512 1.486 0.920
H 4.304 2.559 1.226
H 1.128 -0.873 -1.413
O -3.932 -0.808 -0.037
C -2.915 -1.795 0.083
C 1.813 1.881 1.196
C -1.537 -1.365 -0.285
C -3.958 -1.923 -0.935
C -1.146 0.051 -0.256
H 2.000 2.660 1.923
H -0.310 1.970 1.432

Rotational constants (GHz): 3.174, 0.339, 0.319

### CC(=O)NCC(=O)C(=O)O, C5H7NO4

17
C5H7NO4
O -1.043 0.209 -1.916
C -1.488 0.006 -0.807
O -3.513 -0.339 0.432
C -0.655 -0.116 0.426
O 1.379 -0.241 2.228
H -0.998 0.623 1.154
H 3.185 0.347 -0.456
H -3.014 0.130 -2.474
O -3.672 -0.024 -1.778
H 0.972 0.211 -0.865
H 3.665 -0.741 0.862
H 3.535 0.986 1.162
C -3.004 -0.141 -0.633
N 0.729 0.050 0.096
C 3.102 0.155 0.611
C 1.678 -0.031 1.067
H -0.858 -1.086 0.889

Rotational constants (GHz): 3.546, 0.599, 0.515

### CC(=O)[C@H]1C=CCC[C@H]1[S@](C)=O, C9H14O2S

26
C9H14O2S
H 0.114 -2.504 0.633
H -2.261 2.602 -2.108
H -1.301 -1.545 0.204
C -0.849 0.310 2.357
H -1.241 0.622 3.317
O 1.364 0.334 -2.355
H 0.372 -1.383 2.751
O -1.909 0.206 -1.345
C -1.338 2.511 -1.545
C -0.531 -1.145 2.180
C 2.361 -1.888 -1.350
H -0.916 2.266 1.613
H 2.721 -2.281 -2.297
C -0.658 1.233 1.412
H 2.104 -2.708 -0.682
C -0.094 0.927 0.048
H 0.684 1.656 -0.184
H -1.304 3.251 -0.745
H -1.330 -1.749 2.614
S 0.891 -0.918 -1.703
H 3.108 -1.234 -0.904
H 1.500 -0.395 0.539
C -1.199 1.122 -0.994
C 0.533 -0.467 0.032
C -0.339 -1.514 0.712
H -0.483 2.691 -2.199

Rotational constants (GHz): 1.031, 0.817, 0.545